## Bonds broken and formed (calculated, isolated molecules, 298.15 K, bond dissociation enthalpies in kJ/mol, ±1.8 kJ/mol)

CC(C)(O)CCl + C → CC + CC(O)CCl: ΔH 27 kJ/mol
  broken: C-C in CC(C)(O)CCl 357, C-H in C 438
  formed: C-C in CC 377, C-H in CC(O)CCl 391

CC(C)(O)CN + [H][H] → CC(C)O + CN: ΔH -7 kJ/mol
  broken: C-C in CC(C)(O)CN 339, H-H in [H][H] 435
  formed: C-H in CC(C)O 393, C-H in CN 388

CC(C)(S)CC(=O)O + Br → CC(C)(Br)CC(=O)O + S: ΔH -1 kJ/mol
  broken: C-S in CC(C)(S)CC(=O)O 304, Br-H in Br 365
  formed: C-Br in CC(C)(Br)CC(=O)O 290, S-H in S 380